## Conformers, calculated (isolated molecules, atoms numbered as in the SMILES, hydrogens last, ±0.4 kJ/mol)

### CC1(O[C@]2(C)C[C@](O)(F)[C@@H](S(=O)(=O)CN)C[C@H]2Cl)CC1

conformer,shape,energy above the lowest (kJ/mol)
1,C1-C2-O3-C4 68°; C2-O3-C4-C5 31°; C6-C7-O8-H29 169°; C7-C10-S11-O12 168°; C10-S11-C14-N15 -61°; O3 on C4 equatorial; C5 on C4 axial; O8 on C7 axial; F9 on C7 equatorial; S11 on C10 equatorial; Cl18 on C17 equatorial; hydrogen bond O8-H···O13 1.85 Å,0.00
2,C1-C2-O3-C4 -60°; C2-O3-C4-C5 82°; C6-C7-O8-H29 161°; C7-C10-S11-O12 179°; C10-S11-C14-N15 -58°; O3 on C4 equatorial; C5 on C4 axial; O8 on C7 axial; F9 on C7 equatorial; S11 on C10 equatorial; Cl18 on C17 equatorial; hydrogen bond O8-H···O13 1.87 Å,7.30
3,C1-C2-O3-C4 -87°; C2-O3-C4-C5 20°; C6-C7-O8-H29 -170°; C7-C10-S11-O12 -149°; C10-S11-C14-N15 79°; O3 on C4 equatorial; C5 on C4 axial; O8 on C7 axial; F9 on C7 equatorial; S11 on C10 equatorial; Cl18 on C17 equatorial; hydrogen bond O8-H···N15 1.85 Å,12.11
4,C1-C2-O3-C4 -60°; C2-O3-C4-C5 83°; C6-C7-O8-H29 -170°; C7-C10-S11-O12 -148°; C10-S11-C14-N15 79°; O3 on C4 equatorial; C5 on C4 axial; O8 on C7 axial; F9 on C7 equatorial; S11 on C10 equatorial; Cl18 on C17 equatorial; hydrogen bond O8-H···N15 1.85 Å,15.48
5,C1-C2-O3-C4 68°; C2-O3-C4-C5 31°; C6-C7-O8-H29 172°; C7-C10-S11-O12 45°; C10-S11-C14-N15 175°; O3 on C4 equatorial; C5 on C4 axial; O8 on C7 axial; F9 on C7 equatorial; S11 on C10 equatorial; Cl18 on C17 equatorial; hydrogen bond O8-H···O12 1.85 Å,17.51

### CC1(O[C@]2(C)C[C@@](O)(F)[C@@H](S(=O)(=O)CN)C[C@@H]2Cl)CC1

conformer,shape,energy above the lowest (kJ/mol)
1,C1-C2-O3-C4 -91°; C2-O3-C4-C5 17°; C6-C7-O8-H29 -157°; C7-C10-S11-O12 -180°; C10-S11-C14-N15 -86°; hydrogen bond O8-H···O13 1.84 Å,0.00
2,C1-C2-O3-C4 64°; C2-O3-C4-C5 39°; C6-C7-O8-H29 171°; C7-C10-S11-O12 58°; C10-S11-C14-N15 77°; O3 on C4 equatorial; C5 on C4 axial; O8 on C7 equatorial; F9 on C7 axial; S11 on C10 equatorial; Cl18 on C17 axial; hydrogen bond O8-H···N15 1.78 Å,0.57
3,C1-C2-O3-C4 -91°; C2-O3-C4-C5 33°; C6-C7-O8-H29 -165°; C7-C10-S11-O12 -45°; C10-S11-C14-N15 70°; O3 on C4 equatorial; C5 on C4 axial; O8 on C7 equatorial; F9 on C7 axial; S11 on C10 equatorial; Cl18 on C17 axial; hydrogen bond O8-H···O12 1.86 Å,2.12
4,C1-C2-O3-C4 67°; C2-O3-C4-C5 32°; C6-C7-O8-H29 -172°; C7-C10-S11-O12 -171°; C10-S11-C14-N15 176°; hydrogen bond O8-H···O13 1.92 Å,2.36
5,C1-C2-O3-C4 64°; C2-O3-C4-C5 38°; C6-C7-O8-H29 47°; C7-C10-S11-O12 72°; C10-S11-C14-N15 -63°; O3 on C4 equatorial; C5 on C4 axial; O8 on C7 equatorial; F9 on C7 axial; S11 on C10 equatorial; Cl18 on C17 axial; hydrogen bond N15-H···O8 2.28 Å,8.38

### C[Si](C)(C)n1nnnc1C(=O)COc1cnnn1C(F)(F)F

conformer,shape,energy above the lowest (kJ/mol)
1,C1-Si2-N5-N6 -119°; N8-C9-C10-O11 -178°; C9-C10-C12-O13 179°; C10-C12-O13-C14 -74°; C12-O13-C14-C15 -9°,0.00
2,C1-Si2-N5-N6 1°; N8-C9-C10-O11 178°; C9-C10-C12-O13 -179°; C10-C12-O13-C14 73°; C12-O13-C14-C15 13°,0.01
3,C1-Si2-N5-N6 -118°; N8-C9-C10-O11 179°; C9-C10-C12-O13 178°; C10-C12-O13-C14 -74°; C12-O13-C14-C15 -10°,0.02
4,C1-Si2-N5-N6 -2°; N8-C9-C10-O11 -178°; C9-C10-C12-O13 -179°; C10-C12-O13-C14 75°; C12-O13-C14-C15 7°,0.08
5,C1-Si2-N5-N6 -119°; N8-C9-C10-O11 179°; C9-C10-C12-O13 177°; C10-C12-O13-C14 178°; C12-O13-C14-C15 -3°,4.36

### CC(C)(C)CCCc1ccc(F)cc1

conformer,shape,energy above the lowest (kJ/mol)
1,C1-C2-C5-C6 -61°; C2-C5-C6-C7 180°; C5-C6-C7-C8 64°; C6-C7-C8-C9 -105°,0.00
2,C1-C2-C5-C6 180°; C2-C5-C6-C7 180°; C5-C6-C7-C8 180°; C6-C7-C8-C9 -89°,0.18
3,C1-C2-C5-C6 61°; C2-C5-C6-C7 -180°; C5-C6-C7-C8 -176°; C6-C7-C8-C9 166°,4.83

### O=C(O)C[C@H](Br)CCS

conformer,shape,energy above the lowest (kJ/mol)
1,O1-C2-O3-H10 0°; O1-C2-C4-C5 -30°; C2-C4-C5-Br6 -68°; C4-C5-C7-C8 -177°; C5-C7-C8-S9 61°,0.00
2,O1-C2-O3-H10 0°; O1-C2-C4-C5 -118°; C2-C4-C5-Br6 -176°; C4-C5-C7-C8 178°; C5-C7-C8-S9 57°,0.44
3,O1-C2-O3-H10 0°; O1-C2-C4-C5 -28°; C2-C4-C5-Br6 -70°; C4-C5-C7-C8 -174°; C5-C7-C8-S9 176°,1.70
4,O1-C2-O3-H10 1°; O1-C2-C4-C5 13°; C2-C4-C5-Br6 -167°; C4-C5-C7-C8 -174°; C5-C7-C8-S9 177°,3.17
5,O1-C2-O3-H10 -1°; O1-C2-C4-C5 57°; C2-C4-C5-Br6 66°; C4-C5-C7-C8 -53°; C5-C7-C8-S9 -53°,3.33

### Cc1ccc(C#CCCO)cc1

conformer,shape,energy above the lowest (kJ/mol)
1,C7-C8-C9-O10 -60°; C8-C9-O10-H22 56°,0.00
2,C7-C8-C9-O10 180°; C8-C9-O10-H22 180°,5.59
3,C7-C8-C9-O10 178°; C8-C9-O10-H22 70°,6.26
4,C7-C8-C9-O10 68°; C8-C9-O10-H22 -171°,9.82
5,C7-C8-C9-O10 -60°; C8-C9-O10-H22 -58°,10.67